# Geometry and vibrations (calculated, gas phase, Å, at the energy minimum)

## C[Si](C)(C)c1c(C(F)(F)Br)nc(Nc2csnn2)c2c1C[C@H](F)O2, C13H14BrF3N4OSSi

38
C[Si](C)(C)c1c(C(F)(F)Br)nc(Nc2csnn2)c2c1C[C@H](F)O2 C13H14BrF3N4OSSi
C 3.2888 -1.5867 -0.3919
Si 1.9144 -0.9114 -1.4721
C 1.3566 -2.3836 -2.4745
C 2.7003 0.4349 -2.4992
C 0.5008 -0.1998 -0.4010
C -0.7767 0.1811 -0.8428
C -1.2311 0.0796 -2.2817
F -0.2041 0.0714 -3.1436
F -2.0051 1.1144 -2.6227
Br -2.2732 -1.5431 -2.5680
N -1.7826 0.6536 -0.0928
C -1.6016 0.8267 1.2041
N -2.5984 1.3144 1.9987
C -3.8605 1.7133 1.5961
C -4.4386 1.7089 0.3506
S -5.9955 2.3333 0.5365
N -5.8286 2.5638 2.1810
N -4.6639 2.1955 2.5911
C -0.3615 0.5061 1.7546
C 0.6591 0.0019 0.9922
C 1.8192 -0.1778 1.9457
C 1.1580 0.0284 3.3061
F 0.8784 -1.1934 3.8668
O -0.0645 0.6897 3.0783
H 4.0287 -2.0081 -1.0768
H 2.9627 -2.3955 0.2622
H 3.7992 -0.8332 0.2054
H 0.8803 -3.1218 -1.8272
H 2.2422 -2.8528 -2.9090
H 0.6687 -2.1497 -3.2814
H 3.0563 1.2409 -1.8549
H 3.5675 0.0286 -3.0236
H 2.0277 0.8648 -3.2366
H -2.4058 1.4117 2.9820
H -4.0095 1.3827 -0.5781
H 2.2775 -1.1597 1.9180
H 2.5913 0.5723 1.7726
H 1.7234 0.5984 4.0360

Vibrational wavenumbers, cm⁻¹: 16, 29, 37, 48, 55, 68, 83, 91, 115, 117, 129, 144, 159, 171, 183, 187, 213, 226, 242, 264, 279, 288, 295, 304, 310, 316, 337, 368, 410, 422, 465, 498, 502, 527, 558, 562, 592, 607, 626, 654, 665, 690, 690, 692, 705, 711, 739, 768, 780, 786, 798, 813, 844, 849, 857, 871, 872, 881, 901, 916, 972, 1007, 1014, 1045, 1078, 1108, 1146, 1170, 1178, 1213, 1220, 1274, 1283, 1290, 1296, 1303, 1304, 1322, 1372, 1388, 1392, 1424, 1456, 1458, 1465, 1468, 1472, 1481, 1484, 1490, 1549, 1570, 1628, 1668, 3028, 3031, 3032, 3072, 3100, 3102, 3105, 3132, 3146, 3148, 3157, 3168, 3290, 3624
Zero-point energy: 7.219 eV
Entropy at 298.15 K (vibrations below 60 cm^-1 counted as 60): 697.9 J/(mol K)
Rotational constants (GHz): 0.209, 0.134, 0.091

## Cc1ccc(CO[SiH2]C(=O)O)cc1, C9H12O3Si

25
Cc1ccc(CO[SiH2]C(=O)O)cc1 C9H12O3Si
C 0.0231 3.7431 -0.6156
C -0.3742 2.3444 -0.2370
C 0.2725 1.6678 0.7940
C -0.0757 0.3605 1.1221
C -1.0846 -0.2976 0.4243
C -1.4194 -1.7292 0.7249
O -0.8758 -2.6262 -0.2535
Si 0.6149 -2.5456 -0.8905
C 1.9057 -2.5731 0.5257
O 1.6378 -2.5029 1.7028
O 3.1832 -2.6657 0.0902
C -1.7427 0.3798 -0.6031
C -1.3917 1.6818 -0.9278
H 0.4866 4.2606 0.2222
H 0.7408 3.7308 -1.4370
H -0.8401 4.3211 -0.9411
H 1.0565 2.1673 1.3485
H 0.4415 -0.1563 1.9203
H -1.0359 -2.0110 1.7048
H -2.4961 -1.8871 0.7043
H 0.8834 -1.3272 -1.6731
H 0.7897 -3.7506 -1.7094
H 3.7480 -2.6609 0.8774
H -2.5327 -0.1199 -1.1495
H -1.9149 2.1962 -1.7237

Vibrational wavenumbers, cm⁻¹: 23, 37, 42, 57, 68, 95, 140, 179, 251, 286, 327, 363, 374, 387, 416, 452, 479, 565, 627, 650, 693, 713, 725, 759, 769, 782, 837, 859, 862, 892, 965, 971, 988, 992, 1024, 1042, 1065, 1117, 1132, 1139, 1203, 1238, 1252, 1269, 1316, 1330, 1352, 1408, 1418, 1446, 1497, 1502, 1518, 1556, 1624, 1665, 1752, 2266, 2298, 3039, 3064, 3106, 3116, 3129, 3168, 3173, 3184, 3190, 3714
Zero-point energy: 5.265 eV
Entropy at 298.15 K (vibrations below 60 cm^-1 counted as 60): 498.2 J/(mol K)
Rotational constants (GHz): 1.163, 0.427, 0.372

## C[C@H](O)COC(F)(F)F, C4H7F3O2

16
C[C@H](O)COC(F)(F)F C4H7F3O2
C -0.4188 -0.5541 2.2052
C 0.2590 0.2162 1.0963
O -0.1344 1.5704 1.2191
C -0.1386 -0.3294 -0.2548
O 0.5623 0.4655 -1.2309
C 0.3276 0.1455 -2.5077
F 0.6739 -1.1158 -2.7896
F 1.0358 0.9520 -3.2767
F -0.9611 0.2701 -2.8415
H -0.1274 -0.1410 3.1675
H -1.5011 -0.4741 2.1116
H -0.1360 -1.6054 2.1768
H 1.3464 0.1315 1.1921
H 0.2678 2.0615 0.4984
H -1.2122 -0.2201 -0.4054
H 0.1568 -1.3728 -0.3603

Vibrational wavenumbers, cm⁻¹: 27, 67, 129, 161, 222, 252, 318, 383, 440, 443, 475, 493, 627, 630, 689, 872, 897, 955, 964, 1077, 1099, 1159, 1194, 1197, 1271, 1286, 1292, 1313, 1376, 1405, 1431, 1458, 1496, 1510, 1513, 3018, 3049, 3062, 3124, 3132, 3144, 3829
Zero-point energy: 3.253 eV
Entropy at 298.15 K (vibrations below 60 cm^-1 counted as 60): 399.9 J/(mol K)
Rotational constants (GHz): 3.442, 0.819, 0.765

## CCc1ccc2nc(C(N)=O)[nH]c2c1, C10H11N3O

25
CCc1ccc2nc(C(N)=O)[nH]c2c1 C10H11N3O
C -3.5457 -0.8864 -1.7389
C -2.1338 -1.3040 -2.1464
C -1.1163 -0.9566 -1.0929
C -1.0191 -1.7587 0.0674
C -0.1399 -1.4740 1.0935
C 0.6722 -0.3440 0.9594
N 1.6291 0.1707 1.8168
C 2.0812 1.2306 1.1937
C 3.1304 2.1575 1.6806
N 3.6279 1.8294 2.8868
O 3.4723 3.1168 1.0088
N 1.4953 1.4541 -0.0131
C 0.5748 0.4513 -0.1963
C -0.3115 0.1625 -1.2342
H -3.5951 0.1901 -1.5782
H -4.2698 -1.1524 -2.5078
H -3.8399 -1.3742 -0.8103
H -1.8639 -0.8169 -3.0843
H -2.1117 -2.3796 -2.3302
H -1.6592 -2.6285 0.1436
H -0.0726 -2.0983 1.9725
H 4.3518 2.3940 3.2883
H 3.2830 1.0089 3.3522
H 1.7326 2.2265 -0.6110
H -0.3722 0.7810 -2.1199

Vibrational wavenumbers, cm⁻¹: 39, 63, 84, 128, 136, 215, 247, 254, 293, 300, 338, 401, 404, 444, 517, 549, 557, 596, 627, 658, 669, 682, 761, 779, 793, 798, 834, 847, 869, 947, 970, 989, 1008, 1081, 1094, 1104, 1146, 1154, 1202, 1250, 1278, 1306, 1320, 1357, 1366, 1392, 1413, 1477, 1490, 1496, 1504, 1513, 1533, 1571, 1620, 1623, 1677, 1762, 3038, 3041, 3082, 3118, 3119, 3173, 3182, 3209, 3596, 3656, 3744
Zero-point energy: 5.485 eV
Entropy at 298.15 K (vibrations below 60 cm^-1 counted as 60): 460.4 J/(mol K)
Rotational constants (GHz): 2.242, 0.333, 0.299

## CC(=O)N[C@H]1CO[C@H](N[C@@H](C)c2ccccc2)[C@@]1(Cl)C=O, C15H19ClN2O3

40
CC(=O)N[C@H]1CO[C@H](N[C@@H](C)c2ccccc2)[C@@]1(Cl)C=O C15H19ClN2O3
C 5.4197 -1.4565 -0.1332
C 4.2316 -1.6286 -1.0377
O 4.2870 -1.4669 -2.2449
N 3.0579 -1.9595 -0.4261
C 1.8390 -2.0040 -1.1913
C 0.7370 -2.6571 -0.3792
O 0.3634 -1.6630 0.5641
C 0.5109 -0.3518 -0.0402
N -0.6928 0.3847 -0.1554
C -1.3678 0.6724 1.1173
C -0.5909 1.7191 1.9087
C -2.7662 1.1565 0.8229
C -3.8489 0.6537 1.5403
C -5.1386 1.1158 1.2973
C -5.3579 2.0850 0.3259
C -4.2822 2.5900 -0.3983
C -2.9941 2.1304 -0.1508
C 1.2248 -0.5913 -1.3862
Cl 0.0934 -0.6784 -2.7673
C 2.2506 0.4872 -1.7045
O 2.8352 1.0831 -0.8367
H 5.5786 -0.3884 0.0104
H 5.2817 -1.9279 0.8372
H 6.2963 -1.8687 -0.6237
H 2.9919 -1.9163 0.5765
H 2.0398 -2.4726 -2.1500
H 1.0794 -3.5369 0.1608
H -0.1011 -2.9287 -1.0244
H 1.1995 0.2015 0.5954
H -1.3324 -0.0741 -0.7922
H -1.4495 -0.2376 1.7218
H -0.4892 2.6303 1.3210
H -1.1233 1.9532 2.8292
H 0.4042 1.3665 2.1769
H -3.6805 -0.1081 2.2909
H -5.9693 0.7135 1.8601
H -6.3592 2.4425 0.1317
H -4.4472 3.3426 -1.1566
H -2.1584 2.5190 -0.7170
H 2.4277 0.6695 -2.7728

Vibrational wavenumbers, cm⁻¹: 13, 25, 30, 52, 60, 68, 83, 96, 99, 122, 150, 185, 192, 203, 223, 247, 253, 279, 308, 318, 337, 374, 410, 426, 467, 477, 486, 495, 545, 575, 609, 620, 628, 656, 674, 712, 746, 754, 780, 785, 812, 863, 901, 916, 931, 935, 938, 966, 991, 1005, 1007, 1016, 1020, 1035, 1048, 1060, 1062, 1081, 1087, 1118, 1135, 1149, 1160, 1173, 1183, 1196, 1223, 1244, 1249, 1273, 1300, 1309, 1343, 1352, 1362, 1366, 1374, 1386, 1403, 1406, 1409, 1418, 1478, 1488, 1494, 1494, 1504, 1523, 1524, 1534, 1538, 1633, 1655, 1744, 1769, 3008, 3016, 3042, 3046, 3056, 3105, 3121, 3122, 3129, 3135, 3139, 3161, 3170, 3180, 3189, 3197, 3207, 3526, 3631
Zero-point energy: 8.885 eV
Entropy at 298.15 K (vibrations below 60 cm^-1 counted as 60): 631.3 J/(mol K)
Rotational constants (GHz): 0.687, 0.139, 0.135